## Calculated tautomers (gas phase, 298.15 K, ±0.02 eV)

tautomer A: tautomer B | ΔH (A to B) (eV) | ΔG (A to B) (eV)
O=[N+]([O-])CNS(=O)(=O)c1ccccc1: O=S(=O)(NC=[N+]([O-])O)c1ccccc1 | 0.514 | 0.500
CS(=O)(=O)C(CBr)C(=O)NCCN: CS(=O)(=O)C(CBr)C(O)=NCCN | 0.527 | 0.564
CS(=O)(=O)C(CBr)C(=O)NCCN: CS(=O)(=O)C(CBr)=C(O)NCCN | 0.417 | 0.442
CC(=O)CC(C)Cl: C=C(O)CC(C)Cl | 0.496 | 0.526
CC(=O)CC(C)Cl: CC(O)=CC(C)Cl | 0.451 | 0.489
O=Cc1cccc(NCC(=O)O)c1: O=Cc1cccc(NC=C(O)O)c1 | 0.951 | 0.957
O=Cc1cccc(NCC(=O)O)c1: O=Cc1cccc(N=CC(O)O)c1 | 0.990 | 0.985